Computed reaction enthalpies from bond strengths (isolated molecules, 298.15 K, bond dissociation enthalpies in kJ/mol, ±2 kJ/mol)

CCN1CCOC(C)C1 + CCl (chloromethane) → C (methane) + CC1CN(CCCl)CCO1
Broken: H-C in CCN1CCOC(C)C1 423.1, C-Cl in CCl (chloromethane) 349.7
Formed: H-C in C (methane) 438.0, C-Cl in CC1CN(CCCl)CCO1 350.8
ΔH = 772.8 - 788.8 = -16.0 kJ/mol

CCN1CCOC(CN)C1 + C (methane) → CN1CCOC(CN)C1 + CC (ethane)
Broken: N-C in CCN1CCOC(CN)C1 335.2, C-H in C (methane) 438.0
Formed: N-C in CN1CCOC(CN)C1 335.7, C-H in CC (ethane) 422.8
ΔH = 773.2 - 758.5 = 14.7 kJ/mol

CCN1CCOC(Cc2ccccc2)C1 + CCl (chloromethane) → C (methane) + CCN1CCOC(Cc2ccc(Cl)cc2)C1
Broken: H-C in CCN1CCOC(Cc2ccccc2)C1 472.3, C-Cl in CCl (chloromethane) 349.7
Formed: H-C in C (methane) 438.0, C-Cl in CCN1CCOC(Cc2ccc(Cl)cc2)C1 400.7
ΔH = 822.0 - 838.7 = -16.7 kJ/mol

CCN1CCOC(Cl)C1 + ClCl (chlorine) → ClC1CN(Cl)CCO1 + CCCl (chloroethane)
Broken: N-C in CCN1CCOC(Cl)C1 339.0, Cl-Cl in ClCl (chlorine) 242.0
Formed: N-Cl in ClC1CN(Cl)CCO1 242.7, C-Cl in CCCl (chloroethane) 354.2
ΔH = 581.0 - 596.9 = -15.9 kJ/mol